Conformers (calculated, isolated molecules, atoms numbered as in the SMILES, hydrogens last, from a machine-learned potential, ±0.1 kcal/mol)

C[Si](C)(C)[C@H]1C[N@]1CN

conformer: shape, ΔE (kcal/mol)
1: C1-Si2-C5-C6 102°; C6-N7-C8-N9 -155°; N7-C8-N9-H24 61°, 0.00
2: C1-Si2-C5-C6 -20°; C6-N7-C8-N9 89°; N7-C8-N9-H24 -61°, 0.18
3: C1-Si2-C5-C6 102°; C6-N7-C8-N9 -151°; N7-C8-N9-H24 178°, 1.89
4: C1-Si2-C5-C6 -18°; C6-N7-C8-N9 85°; N7-C8-N9-H24 -179°, 2.14

NCC(=O)Nc1cscc1C#C[C@](N)(c1nnc(O)o1)C(F)(F)F

1: H25-N1-C2-C3 -95°; N1-C2-C3-O4 171°; C2-C3-N5-C6 -178°; C3-N5-C6-C7 2°; C12-C13-N14-H32 -86°; hydrogen bond N5-H···N1 2.13 Å, 0.00
2: H25-N1-C2-C3 156°; N1-C2-C3-O4 178°; C2-C3-N5-C6 178°; C3-N5-C6-C7 10°; C12-C13-N14-H32 173°; hydrogen bond N5-H···N1 2.09 Å, 0.17
3: H25-N1-C2-C3 159°; N1-C2-C3-O4 169°; C2-C3-N5-C6 -180°; C3-N5-C6-C7 2°; C12-C13-N14-H32 -154°; hydrogen bond N5-H···N1 2.12 Å, 0.32
4: H25-N1-C2-C3 150°; N1-C2-C3-O4 -23°; C2-C3-N5-C6 176°; C3-N5-C6-C7 1°; C12-C13-N14-H32 -47°; hydrogen bond N5-H···N16 2.25 Å, 0.95
5: H25-N1-C2-C3 51°; N1-C2-C3-O4 -104°; C2-C3-N5-C6 -173°; C3-N5-C6-C7 -7°; C12-C13-N14-H32 60°; hydrogen bond N5-H···N16 2.23 Å, 1.83

C=C[C@H](OC/C=C/C#CC)[S@](C)=O

1: C1-C2-C3-O4 -5°; C2-C3-O4-C5 133°; C3-O4-C5-C6 66°; O4-C5-C6-C7 -120°; C2-C3-S11-C12 60°, 0.00
2: C1-C2-C3-O4 -2°; C2-C3-O4-C5 108°; C3-O4-C5-C6 70°; O4-C5-C6-C7 -122°; C2-C3-S11-C12 63°, 0.08
3: C1-C2-C3-O4 -5°; C2-C3-O4-C5 153°; C3-O4-C5-C6 178°; O4-C5-C6-C7 -124°; C2-C3-S11-C12 57°, 0.21
4: C1-C2-C3-O4 14°; C2-C3-O4-C5 149°; C3-O4-C5-C6 -79°; O4-C5-C6-C7 -5°; C2-C3-S11-C12 -62°, 0.46
5: C1-C2-C3-O4 3°; C2-C3-O4-C5 90°; C3-O4-C5-C6 -172°; O4-C5-C6-C7 3°; C2-C3-S11-C12 64°, 0.51

C=C[C@H](OC/C=C/C#CC)[S@@](C)=O

1: C1-C2-C3-O4 0°; C2-C3-O4-C5 153°; C3-O4-C5-C6 -178°; O4-C5-C6-C7 -121°; C2-C3-S11-C12 74°, 0.00
2: C1-C2-C3-O4 -1°; C2-C3-O4-C5 153°; C3-O4-C5-C6 -178°; O4-C5-C6-C7 -1°; C2-C3-S11-C12 74°, 0.04
3: C1-C2-C3-O4 -152°; C2-C3-O4-C5 150°; C3-O4-C5-C6 -80°; O4-C5-C6-C7 -5°; C2-C3-S11-C12 63°, 0.25
4: C1-C2-C3-O4 0°; C2-C3-O4-C5 115°; C3-O4-C5-C6 60°; O4-C5-C6-C7 -131°; C2-C3-S11-C12 73°, 0.85
5: C1-C2-C3-O4 -158°; C2-C3-O4-C5 155°; C3-O4-C5-C6 -175°; O4-C5-C6-C7 1°; C2-C3-S11-C12 66°, 0.93